Reaction thermochemistry (calculated, isolated molecules, 298.15 K, ±0.7 kcal/mol)

reaction,type,ΔH (kcal/mol),ΔG (kcal/mol)
N#CC1CCCC(C#N)O1 + O -> N#CC1CCCC(C(N)=O)O1,addition of water to the C≡N bond,-23.4,-12.1
COC(=O)CC=NCC(N)=O + C -> CC=NCC(N)=O + COC(C)=O,exchange of groups with methane,0.5,-2.4